Calculated enthalpies of isomers (gas phase, 298.15 K)

C9H12NO2P (±2 kJ/mol):

isomer: relative enthalpy (kJ/mol)
C#CC[C@@H]1C(=O)NC(=O)[C@H]1P(C)C: 0
CP(C)[C@@H]1NC(=O)[C@H]1c1ccco1: 38

C8H10O2 (±0.8 kJ/mol):

C=CCC(=O)/C=C/[C@@H]1CO1: 0
C=CCC(=O)/C=C\[C@@H]1CO1: 4

C5H9BN2O3 (±0.9 kJ/mol):

CO/C(CC#N)=N/CB(O)O: 0
CO/C(CC#N)=N\CB(O)O: 16

C15H29N5O3S (±1.4 kJ/mol):

CO[C@@H]1CC[C@@](CN/C=N\O)(NC(=O)N[C@H]2CCCCSC2)NC1: 0
CO[C@@H]1CC[C@@](CN/C=N\O)(NC(=O)N[C@@H]2CCCCSC2)NC1: 2
CO[C@@H]1CC[C@](CN/C=N/O)(NC(=O)N[C@@H]2CCCCSC2)NC1: 16

C12H12FN3O5S (±1.3 kJ/mol):

O=C(O)SCc1c(/C=N/[C@@H]2CCOC2)nnc(C(=O)O)c1F: 0
O=C(O)SCc1c(/C=N\[C@@H]2CCOC2)nnc(C(=O)O)c1F: 31

C12H13NO3S (±1.1 kJ/mol):

COc1ccc([C@@H]2C(=O)NC(=O)[C@H]2SC)cc1: 0
COc1ccc([C@@H]2C(=O)NC(=O)[C@@H]2SC)cc1: 3

C8H13NO2 (±0.9 kJ/mol):

C=C[C@@H](N/C=C\C)OC(C)=O: 0
C=C[C@@H](N/C=C/C)OC(C)=O: 1

C8H13NO3 (±0.9 kJ/mol):

CC(=O)[C@H]1CC[C@H]([N+](=O)[O-])CC1: 0
CC(=O)[C@H]1CC[C@@H]([N+](=O)[O-])CC1: 2